**Computed electron affinities of radicals (gas phase, 298.15 K, ±0.5 kcal/mol)**

| radical | anion | electron affinity (kcal/mol) |
| --- | --- | --- |
| [NH]CC1CC(F)CCC1=O | [NH-]CC1CC(F)CCC1=O | 27.7 |
| NC[C]1CC(F)CCC1=O | NC[C-]1CC(F)CCC1=O | 46.4 |
| NCC1CC(F)C[CH]C1=O | NCC1CC(F)C[CH-]C1=O | 48.4 |
| CCC(CC(C)C)=N[O] | CCC(CC(C)C)=N[O-] | 34.6 |
| [CH2]S(=O)(=O)C=CC(OC=C)c1ccc(F)cc1 | C=COC(C=CS([CH2-])(=O)=O)c1ccc(F)cc1 | 60.5 |
| COCC=C([O])CC1CCC1 | COCC=C([O-])CC1CCC1 | 49.3 |
| [CH2]C(=O)OC=COCP(C)C | [CH2-]C(=O)OC=COCP(C)C | 52.0 |
| [CH2]C(=O)NNc1cc(C(F)F)ncn1 | [CH2-]C(=O)NNc1cc(C(F)F)ncn1 | 55.7 |
| CC(=O)[N]Nc1cc(C(F)F)ncn1 | CC(=O)[N-]Nc1cc(C(F)F)ncn1 | 65.7 |
| CC(=O)N[N]c1cc(C(F)F)ncn1 | CC(=O)N[N-]c1cc(C(F)F)ncn1 | 65.0 |
| [CH2]C(=O)COc1cccc(N)c1 | [CH2-]C(=O)COc1cccc(N)c1 | 50.0 |
| CC(=O)[CH]Oc1cccc(N)c1 | CC(=O)[CH-]Oc1cccc(N)c1 | 41.6 |
| CC(=O)COc1cccc([NH])c1 | CC(=O)COc1cccc([NH-])c1 | 44.0 |
| [CH2]S(=O)(=O)CC(=O)OCN | [CH2-]S(=O)(=O)CC(=O)OCN | 60.6 |
| CS(=O)(=O)[CH]C(=O)OCN | CS(=O)(=O)[CH-]C(=O)OCN | 76.0 |
| CCC([O])NC(=O)c1ccccc1 | CCC([O-])NC(=O)c1ccccc1 | 61.2 |
| CCC(O)[N]C(=O)c1ccccc1 | CCC(O)[N-]C(=O)c1ccccc1 | 76.2 |
| [NH]c1cnc(S(=O)(=O)c2nnsn2)o1 | [NH-]c1cnc(S(=O)(=O)c2nnsn2)o1 | 67.4 |